Vibrations (calculated, isolated molecules, harmonic)

C=CCCC(=O)/C=C/CO, C8H12O2:

Harmonic vibrations (cm^-1): 31, 50, 84, 98, 129, 150, 199, 216, 270, 285, 312, 367, 462, 537, 583, 654, 703, 777, 863, 876, 932, 934, 944, 999, 1010, 1034, 1048, 1052, 1083, 1145, 1169, 1202, 1212, 1269, 1276, 1310, 1315, 1333, 1362, 1400, 1455, 1458, 1459, 1484, 1506, 1692, 1696, 1755, 2995, 3023, 3024, 3044, 3066, 3094, 3139, 3167, 3170, 3200, 3232, 3866
Zero-point energy: 485.7 kJ/mol
Entropy at 298.15 K (vibrations below 60 cm^-1 counted as 60): 447.7 J/(mol K)
Rotational constants (GHz): 3.576, 0.468, 0.453

C=CCCC(=O)/C=C\CO, C8H12O2:

Harmonic vibrations (cm^-1): 31, 46, 81, 102, 144, 162, 221, 268, 313, 351, 375, 454, 517, 594, 611, 671, 700, 756, 842, 871, 920, 933, 938, 1004, 1010, 1030, 1042, 1052, 1092, 1093, 1173, 1203, 1226, 1267, 1278, 1317, 1362, 1381, 1391, 1440, 1454, 1458, 1460, 1484, 1506, 1662, 1693, 1734, 3019, 3024, 3047, 3069, 3097, 3114, 3140, 3157, 3168, 3178, 3233, 3746
Zero-point energy: 488.7 kJ/mol
Entropy at 298.15 K (vibrations below 60 cm^-1 counted as 60): 436.5 J/(mol K)
Rotational constants (GHz): 2.817, 0.604, 0.566

CC(=O)c1cc(F)cc(CN[C@@H]2C[C@@H]2C#N)c1S, C13H13FN2OS:

Harmonic vibrations (cm^-1): 26, 28, 32, 50, 82, 100, 155, 169, 181, 212, 224, 232, 252, 282, 326, 347, 359, 383, 408, 417, 429, 432, 490, 527, 545, 581, 612, 620, 631, 667, 671, 750, 772, 792, 829, 869, 879, 889, 923, 930, 973, 998, 1008, 1038, 1045, 1047, 1079, 1089, 1115, 1131, 1136, 1161, 1180, 1215, 1228, 1237, 1263, 1313, 1342, 1374, 1389, 1398, 1423, 1444, 1475, 1480, 1483, 1493, 1504, 1522, 1619, 1651, 1710, 2291, 2612, 2987, 3052, 3089, 3093, 3127, 3162, 3168, 3194, 3199, 3236, 3263, 3520
Zero-point energy: 620.0 kJ/mol
Entropy at 298.15 K (vibrations below 60 cm^-1 counted as 60): 557.8 J/(mol K)
Rotational constants (GHz): 0.620, 0.229, 0.175